## Calculated geometry (gas phase, Å, at the energy minimum)

20
C7H9NO2S
C 0.2246 1.1661 -1.3249
C -0.5020 0.1523 -0.7382
C 1.2247 1.3329 2.2185
C 0.8892 0.6655 3.3276
H 1.3250 0.9248 4.2798
S -1.6106 -1.0057 -1.4001
H 0.1847 1.4447 -2.3631
H 1.6733 2.5805 -0.3881
H -0.6644 -0.5070 1.2392
H 0.0666 -2.6602 -1.3498
C 0.7096 1.0831 0.8867
H 0.1763 -0.1481 3.3229
C 0.9921 1.7523 -0.2956
H 0.0052 -1.7892 -2.9175
O -2.3466 -0.3916 -2.4603
H -1.2444 -3.0033 -2.5167
O -2.2770 -1.5985 -0.2736
C -0.5756 -2.2424 -2.1198
N -0.1921 0.1026 0.5931
H 1.9414 2.1414 2.2801

Structure: C=Cc1ccc(S(C)(=O)=O)[nH]1